## Computed conformers (gas phase, atoms numbered as in the SMILES, hydrogens last, ±0.4 kJ/mol)

### CC(=O)N[C@@]1(S(N)(=O)=O)C[C@H]2NCC[C@@H]2O1

conformer: shape | energy above the lowest (kJ/mol)
1: C1-C2-N4-C5 -174°; C2-N4-C5-S6 55°; N4-C5-S6-N7 -86°; C5-S6-N7-H21 53°; hydrogen bond N7-H···O3 1.93 Å | 0.0
2: C1-C2-N4-C5 -174°; C2-N4-C5-S6 55°; N4-C5-S6-N7 -87°; C5-S6-N7-H21 53°; hydrogen bond N7-H···O3 1.94 Å | 7.3
3: C1-C2-N4-C5 -178°; C2-N4-C5-S6 179°; N4-C5-S6-N7 -71°; C5-S6-N7-H21 154° | 12.4
4: C1-C2-N4-C5 168°; C2-N4-C5-S6 -61°; N4-C5-S6-N7 93°; C5-S6-N7-H21 -74°; hydrogen bond N7-H···O3 2.11 Å | 16.3
5: C1-C2-N4-C5 29°; C2-N4-C5-S6 68°; N4-C5-S6-N7 53°; C5-S6-N7-H21 127° | 21.9

### CC(=O)N[C@@]1(S(N)(=O)=O)CC[C@@H](CN)c2cc(N(C)CCl)[nH]c21

1: C1-C2-N4-C5 -166°; C2-N4-C5-S6 59°; N4-C5-S6-N7 -87°; C5-S6-N7-H28 -71°; C11-C12-C13-N14 -179°; hydrogen bond N7-H···O3 2.07 Å; hydrogen bond N22-H···O3 1.90 Å | 0.0
2: C1-C2-N4-C5 -167°; C2-N4-C5-S6 56°; N4-C5-S6-N7 -91°; C5-S6-N7-H28 -141°; C11-C12-C13-N14 66°; hydrogen bond N7-H···O3 2.24 Å; hydrogen bond N22-H···O3 1.97 Å | 4.5
3: C1-C2-N4-C5 -168°; C2-N4-C5-S6 80°; N4-C5-S6-N7 -171°; C5-S6-N7-H28 65°; C11-C12-C13-N14 -61°; hydrogen bond N22-H···O3 2.06 Å | 5.4
4: C1-C2-N4-C5 -174°; C2-N4-C5-S6 82°; N4-C5-S6-N7 -173°; C5-S6-N7-H28 60°; C11-C12-C13-N14 62°; hydrogen bond N22-H···O3 2.05 Å | 7.5
5: C1-C2-N4-C5 -178°; C2-N4-C5-S6 -66°; N4-C5-S6-N7 75°; C5-S6-N7-H28 -43°; C11-C12-C13-N14 60°; hydrogen bond N7-H···O3 1.89 Å | 8.3